Computed enthalpies of homolysis (gas phase, 298.15 K, ±0.02 eV)

N#Cc1c[nH]c2cc(Cl)ccc12

bond	radicals formed	enthalpy of homolysis (eV)
C-C	[C]#N + Clc1ccc2[c]c[nH]c2c1	6.180
C-H	N#Cc1[c][nH]c2cc(Cl)ccc12 + [H] (hydrogen atom)	5.241
C-H	N#Cc1c[nH]c2[c]c(Cl)ccc12 + [H] (hydrogen atom)	5.021
C-H	N#Cc1c[nH]c2cc(Cl)[c]cc12 + [H] (hydrogen atom)	4.989
C-H	N#Cc1c[nH]c2cc(Cl)c[c]c12 + [H] (hydrogen atom)	4.972
C-Cl	N#Cc1c[nH]c2c[c]ccc12 + [Cl] (chlorine atom)	4.197
N-H	N#CC1=C[N]c2cc(Cl)ccc21 + [H] (hydrogen atom)	4.026

N#Cc1c[nH]c2cc(N)ccc12

bond	radicals formed	enthalpy of homolysis (eV)
C-C	[C]#N + Nc1ccc2[c]c[nH]c2c1	6.224
C-H	N#Cc1[c][nH]c2cc(N)ccc12 + [H] (hydrogen atom)	5.234
C-H	N#Cc1c[nH]c2[c]c(N)ccc12 + [H] (hydrogen atom)	4.979
C-H	N#Cc1c[nH]c2cc(N)c[c]c12 + [H] (hydrogen atom)	4.956
C-H	N#Cc1c[nH]c2cc(N)[c]cc12 + [H] (hydrogen atom)	4.935
C-N	N#Cc1c[nH]c2c[c]ccc12 + [NH2] (amino radical)	4.511
N-H	N#Cc1c[nH]c2cc([NH])ccc12 + [H] (hydrogen atom)	3.869
N-H	N#CC1=C[N]c2cc(N)ccc21 + [H] (hydrogen atom)	3.798